Geometry, calculated (gas phase, Å, at the energy minimum)

16
C3H7BrO4S
O 1.4396 -1.1400 -1.8406
S 0.7153 -0.1189 -1.1501
H 0.9595 -1.5290 0.6491
C -0.7172 0.2597 -2.0987
H 1.2746 1.3030 1.0021
H -1.3344 0.9716 -1.5616
Br -1.7146 1.2392 1.1529
H -0.3378 -0.1300 3.4132
H -0.7497 -1.4411 0.1773
H -0.3314 0.6902 -3.0204
H -1.2494 -0.6640 -2.3072
C -0.0719 0.0838 1.5546
O 1.3746 1.1205 -0.8150
C 0.1444 -0.8562 0.3772
O -0.3700 -0.6917 2.6308
O 0.9686 0.9029 1.8364

Structure: CS(=O)(=O)CC(O)(O)Br

17
C4H7NO4S
O -1.2933 0.0464 -1.0876
H 1.3759 1.3697 0.3402
H 1.1165 -2.4126 -0.4498
C -0.5969 1.1116 -0.4928
C 0.7865 0.5740 -0.1131
O -0.2963 -0.3965 2.0490
H 0.3238 -2.9614 1.0518
O 2.1081 -0.8339 1.6097
H 1.3112 0.1945 -0.9875
O -1.2860 1.6690 0.5665
H -0.6287 -2.0717 -0.1822
H -1.2067 1.0497 1.3124
H -2.1933 0.3486 -1.2475
N -0.2271 3.0142 -2.2905
C 0.3438 -2.1935 0.2816
C -0.4061 2.2024 -1.4880
S 0.7684 -0.7105 1.1278

Structure: CS(=O)(=O)CC(O)(O)C#N

23
C6H12O4S
C 1.1028 -1.3014 2.4592
C -0.3309 -1.6958 2.2377
C -0.1966 2.1225 -2.3767
H -0.5082 -2.4688 1.5063
H -0.8080 2.8874 -1.9068
H 1.8432 -1.8272 1.8772
C 0.3564 -0.1640 0.2399
C 0.1707 -0.3817 1.7207
O 1.2608 0.9055 0.0159
S -0.9651 0.5562 -2.1369
O -2.3309 0.6617 -2.5536
H 0.7447 -1.2709 -1.2801
O -0.1204 -0.4498 -2.7349
H 0.8020 2.0907 -1.9556
H -1.7124 -0.5119 -0.2470
H 1.4034 -1.0080 3.4528
H 2.0944 0.6416 0.4170
O 0.8295 -1.3471 -0.3171
H -0.1467 0.5111 2.2411
H -1.3393 1.1881 0.0923
H -1.0030 -1.6794 3.0814
C -0.9723 0.2770 -0.3779
H -0.1742 2.2643 -3.4548

Structure: CS(=O)(=O)CC(O)(O)C1CC1

21
C4H11NO4S
H 0.6869 0.5468 1.4945
H 1.0735 -0.1639 -1.8199
H -1.0283 0.9951 1.3827
H -0.2984 1.7740 -2.8602
C 0.2923 1.8514 -0.9115
N 0.5692 1.8166 -2.3430
O -1.0938 -1.1246 2.9903
H 1.4174 -1.9257 2.1014
O -1.7923 -1.7736 0.6995
C 0.6302 -2.3190 1.4648
O 0.8172 -0.4786 -0.9393
H 1.0705 2.6405 -2.6390
C -0.1470 0.4470 -0.5101
H -1.7426 -0.5873 -0.8218
H 0.3007 -3.2906 1.8266
H -0.4848 2.5616 -0.6191
O -1.3793 0.2506 -1.1431
H 1.2138 2.0952 -0.3849
H 0.9370 -2.3597 0.4257
C -0.2597 0.3206 1.0060
S -0.7824 -1.2765 1.6004

Structure: CS(=O)(=O)CC(O)(O)CN